## Bonds broken and formed, computed (isolated molecules, 298.15 K, bond dissociation enthalpies in kcal/mol, ±0.5 kcal/mol)

O=[N+]([O-])CCCP(=O)(O)O + CCl → C[N+](=O)[O-] + O=P(O)(O)CCCCl; broken N-C in O=[N+]([O-])CCCP(=O)(O)O 63.2, C-Cl in CCl 83.6; formed N-C in C[N+](=O)[O-] 60.5, C-Cl in O=P(O)(O)CCCCl 85.5; ΔH 146.8 - 146.0 = 0.8 kcal/mol

NC(C(=O)O)C(=O)O + Cl → O=C(O)C(NCl)C(=O)O + [H][H]; broken N-H in NC(C(=O)O)C(=O)O 102.8, Cl-H in Cl 103.0; formed N-Cl in O=C(O)C(NCl)C(=O)O 57.4, H-H in [H][H] 104.1; ΔH 205.8 - 161.5 = 44.3 kcal/mol

CCc1nc(NC(C)=O)co1 + [H][H] → CCc1nc(N)co1 + CC=O; broken N-C in CCc1nc(NC(C)=O)co1 82.3, H-H in [H][H] 104.1; formed N-H in CCc1nc(N)co1 86.6, C-H in CC=O 89.1; ΔH 186.4 - 175.7 = 10.7 kcal/mol